Conformers of OB(O)[C@H]1CCN[C@H]2CCCC[C@H]21 (calculated, isolated molecules, atoms numbered as in the SMILES, hydrogens last, ±0.1 kcal/mol)

conformer	shape	energy above the lowest (kcal/mol)
1	H14-O1-B2-O3 179°; O1-B2-O3-H15 0°; O1-B2-C4-C5 1°	0.00
2	H14-O1-B2-O3 179°; O1-B2-O3-H15 180°; O1-B2-C4-C5 -2°	2.22
3	H14-O1-B2-O3 1°; O1-B2-O3-H15 179°; O1-B2-C4-C5 -20°	2.42
4	H14-O1-B2-O3 0°; O1-B2-O3-H15 0°; O1-B2-C4-C5 -177°	3.34